**Geometry and vibrations, computed (isolated molecules, Å, at the energy minimum)**

CN(C)[C@@H]1C[C@H](F)[C@@H]2CCCCCC[C@@H]21, C13H24FN

39
CN(C)[C@@H]1C[C@H](F)[C@@H]2CCCCCC[C@@H]21
C 1.4923 -2.5336 -1.2761
H 0.0710 -3.4386 0.0354
C -0.5605 -1.4185 -0.1771
H 0.1705 2.5893 -0.7949
N -1.4593 2.1446 0.4459
C -0.8588 2.9044 -0.6372
H 4.0378 -0.3968 -0.5464
H -2.1393 0.6034 -0.8047
C -0.1613 0.0686 -0.1835
H 0.6540 1.3876 1.2927
C 0.5437 -2.4602 -0.0853
C 2.3578 -1.2973 -1.5411
H -3.2046 -0.1130 1.2515
H 3.0999 -1.4347 0.4919
C -2.7833 2.6709 0.7308
H -3.2112 2.1740 1.5978
C 0.9234 0.4307 0.8425
C -1.5230 0.7321 0.1067
C 2.3300 0.5706 0.2585
C 3.0141 -0.6812 -0.2958
H 0.9262 -2.7714 -2.1810
H 2.2989 1.3202 -0.5403
H -2.7065 3.7337 0.9529
H -1.7414 0.2149 2.1837
H -0.8548 3.9615 -0.3773
H 1.1122 -2.2996 0.8300
H 0.9290 -0.2949 1.6587
H 2.9738 0.9874 1.0368
H 0.1749 0.3649 -1.1766
H 3.1370 -1.5954 -2.2449
C -2.1176 -0.1331 1.2207
H -3.4734 2.5453 -0.1196
H -2.3403 -2.2759 0.7641
F -0.9377 -1.9888 2.1433
H 1.7776 -0.5320 -2.0581
H 2.1602 -3.3815 -1.1039
H -1.4083 2.7827 -1.5847
C -1.5687 -1.5372 0.9779
H -1.1345 -1.6034 -1.0931

Harmonic vibrations (cm^-1): 63, 80, 88, 120, 149, 193, 221, 223, 232, 259, 274, 283, 304, 347, 351, 370, 400, 443, 461, 493, 497, 528, 555, 622, 740, 755, 789, 796, 836, 844, 881, 894, 915, 940, 966, 996, 1003, 1030, 1045, 1057, 1065, 1069, 1094, 1109, 1112, 1126, 1139, 1143, 1157, 1178, 1187, 1208, 1224, 1242, 1259, 1271, 1275, 1290, 1302, 1312, 1316, 1324, 1337, 1348, 1363, 1368, 1382, 1387, 1391, 1394, 1400, 1405, 1415, 1420, 1441, 1472, 1485, 1489, 1490, 1492, 1498, 1500, 1503, 1510, 1513, 1518, 1523, 2871, 2929, 2936, 3000, 3000, 3016, 3024, 3036, 3040, 3041, 3053, 3058, 3061, 3067, 3071, 3079, 3083, 3084, 3086, 3089, 3102, 3121, 3131, 3136
Zero-point energy: 942.7 kJ/mol
Entropy at 298.15 K (vibrations below 60 cm^-1 counted as 60): 496.0 J/(mol K)
Rotational constants (GHz): 0.833, 0.468, 0.356

C=CCN[C@@H](CCl)C(=O)O, C6H10ClNO2

20
C=CCN[C@@H](CCl)C(=O)O
H -1.0199 -0.2119 0.7210
H -0.2589 -1.2852 -1.3081
C -1.2572 2.2011 0.1992
O 1.3944 2.9308 -1.0893
C 0.5481 -2.2995 0.3874
H 0.0186 -4.2975 0.7943
O 1.9220 1.6357 0.6527
H -0.4457 1.1187 -1.4558
H 1.3688 -0.7754 -0.8573
N -0.1093 0.0386 0.3536
C 1.1228 2.0355 -0.3390
H -0.8026 -3.5216 -0.6679
H 1.2289 -2.2247 1.2274
Cl -2.8813 1.4672 0.0971
C -0.2105 1.2784 -0.3992
H -1.0598 2.3882 1.2519
H 1.4425 0.8924 1.0729
C 0.3973 -1.0760 -0.4561
H -1.2840 3.1374 -0.3470
C -0.1143 -3.4321 0.1622

Harmonic vibrations (cm^-1): 42, 57, 85, 109, 121, 146, 178, 266, 329, 357, 402, 479, 548, 648, 672, 688, 797, 816, 867, 878, 924, 947, 955, 993, 1018, 1076, 1101, 1159, 1177, 1219, 1231, 1273, 1288, 1319, 1342, 1358, 1392, 1427, 1466, 1485, 1498, 1514, 1699, 1844, 3002, 3034, 3056, 3095, 3146, 3163, 3172, 3242, 3496, 3517
Zero-point energy: 425.4 kJ/mol
Entropy at 298.15 K (vibrations below 60 cm^-1 counted as 60): 440.8 J/(mol K)
Rotational constants (GHz): 1.109, 0.787, 0.498

C=C[C@@H](OC/C=C/N(C)C)SC, C9H17NOS

29
C=C[C@@H](OC/C=C/N(C)C)SC
C -0.7218 0.6415 -3.3296
H 1.0359 0.1704 3.9509
C 1.3610 -2.2745 -2.9127
H 1.8464 -1.7582 -2.0983
H 0.6383 -0.9758 1.7358
C -0.8966 -1.7556 -1.9740
C -0.9660 -0.8945 0.2252
C 1.5433 0.8858 3.2904
S -1.9853 -0.5292 -2.8015
C -0.1854 0.9739 1.6217
H -1.6067 -2.5099 -1.6128
H 2.1463 1.5569 3.8977
N 0.6100 1.6664 2.5131
H 2.2041 0.3321 2.6265
H -1.2452 1.5144 -3.7111
C 0.0343 -2.3650 -2.9717
H -0.6833 2.3228 4.0657
O -0.1667 -1.2087 -0.9188
H -1.4516 -1.8170 0.5637
H -1.7463 -0.1841 -0.0602
H -0.6838 3.2953 2.5839
H -0.1080 0.9282 -2.4790
H -0.4530 -2.8773 -3.7918
H -0.9397 1.5909 1.1448
C -0.0551 2.7171 3.2576
C -0.0939 -0.3222 1.2823
H 0.6888 3.3828 3.6912
H 1.9766 -2.7248 -3.6775
H -0.0967 0.2185 -4.1114

Harmonic vibrations (cm^-1): 23, 32, 57, 69, 91, 119, 143, 155, 190, 200, 231, 232, 246, 262, 336, 346, 392, 409, 462, 478, 571, 606, 644, 729, 782, 813, 871, 946, 960, 971, 980, 982, 988, 1012, 1022, 1084, 1085, 1125, 1128, 1147, 1163, 1176, 1242, 1260, 1279, 1318, 1326, 1343, 1352, 1381, 1386, 1427, 1447, 1449, 1470, 1474, 1493, 1494, 1498, 1516, 1521, 1530, 1687, 1711, 2975, 2982, 2992, 2994, 3050, 3053, 3085, 3088, 3131, 3134, 3144, 3151, 3153, 3158, 3179, 3191, 3256
Zero-point energy: 655.4 kJ/mol
Entropy at 298.15 K (vibrations below 60 cm^-1 counted as 60): 520.8 J/(mol K)
Rotational constants (GHz): 1.438, 0.325, 0.296

C/N=C(\CC1CC1)SC, C7H13NS

22
C/N=C(\CC1CC1)SC
H 3.7510 0.0787 0.0663
H -0.4122 -1.7362 -0.7734
H -1.7593 0.6309 0.6524
S 1.8482 -0.5015 -1.2648
C 0.5090 0.4820 2.3729
C 3.2808 0.4841 -0.8242
C -1.8488 0.4387 -1.5397
C -1.5908 -0.0716 -0.1524
H -0.6354 -1.6441 0.9635
H 0.1343 1.5050 2.4258
C -2.8091 -0.5292 -0.9013
H -2.8128 -1.5450 -1.2682
H -2.1641 1.4639 -1.6553
H -0.3412 -0.2000 2.4413
H -3.7708 -0.1564 -0.5851
C -0.4575 -1.0435 0.0695
C 0.8756 -0.3364 0.1939
H 1.1495 0.3282 3.2395
H 3.9610 0.4318 -1.6708
N 1.3154 0.3400 1.1745
H -1.2079 0.0685 -2.3263
H 2.9852 1.5121 -0.6380

Harmonic vibrations (cm^-1): 53, 62, 93, 125, 154, 171, 199, 242, 283, 318, 392, 409, 467, 581, 736, 766, 776, 816, 845, 893, 948, 979, 982, 991, 1028, 1053, 1077, 1103, 1127, 1136, 1147, 1199, 1201, 1230, 1274, 1324, 1354, 1420, 1438, 1461, 1475, 1478, 1484, 1501, 1516, 1520, 1687, 3020, 3040, 3060, 3083, 3090, 3110, 3144, 3149, 3159, 3161, 3169, 3230, 3244
Zero-point energy: 497.5 kJ/mol
Entropy at 298.15 K (vibrations below 60 cm^-1 counted as 60): 433.5 J/(mol K)
Rotational constants (GHz): 1.928, 0.931, 0.703

C=CCC(=O)CCl, C5H7ClO

14
C=CCC(=O)CCl
Cl -0.5885 2.4324 -0.4712
H 0.8482 0.7230 1.1504
H -1.3594 0.1681 1.9581
C 1.0114 0.2462 -0.9287
C 0.9671 -0.1634 0.5283
O 1.9028 -0.0885 -1.6736
C -0.1776 -1.1067 0.7692
H -0.1022 -2.0821 0.3019
H 1.9207 -0.6380 0.7511
C -1.2568 -0.8005 1.4870
H 0.0949 1.3950 -2.4765
H -2.0585 -1.5116 1.6224
H -1.0402 0.3929 -1.5305
C -0.1620 1.0334 -1.4879

Harmonic vibrations (cm^-1): 38, 62, 90, 213, 221, 389, 409, 496, 566, 659, 751, 836, 923, 931, 951, 977, 1022, 1098, 1163, 1214, 1274, 1295, 1316, 1327, 1454, 1462, 1477, 1688, 1771, 3069, 3092, 3128, 3146, 3159, 3176, 3242
Zero-point energy: 287.6 kJ/mol
Entropy at 298.15 K (vibrations below 60 cm^-1 counted as 60): 376.8 J/(mol K)
Rotational constants (GHz): 2.349, 1.836, 1.156

CS/C=C\[C@@H](O)C=O, C5H8O2S

16
CS/C=C\[C@@H](O)C=O
H 0.2446 -3.2271 1.3361
H 1.2186 -1.1040 0.1021
H -0.5304 -1.8041 -1.5874
C 0.6327 3.0334 -0.7217
S 0.5325 1.2601 -1.0270
H -1.4283 -0.6101 1.5219
H -0.3576 3.4797 -0.7708
C -0.3108 -2.3450 -0.6542
H -1.3145 1.5845 0.5045
C -0.6019 0.8175 0.2270
C 0.2728 -1.5238 0.4757
C -0.6585 -0.3925 0.7933
O 0.4920 -2.3301 1.5985
H 1.0906 3.2331 0.2426
O -0.5331 -3.5253 -0.5306
H 1.2513 3.4537 -1.5101

Harmonic vibrations (cm^-1): 38, 51, 109, 134, 165, 203, 291, 313, 391, 463, 485, 589, 715, 726, 754, 793, 851, 952, 978, 999, 1015, 1076, 1156, 1214, 1262, 1315, 1356, 1379, 1390, 1429, 1477, 1491, 1646, 1770, 2968, 2987, 3053, 3146, 3157, 3163, 3190, 3721
Zero-point energy: 325.1 kJ/mol
Entropy at 298.15 K (vibrations below 60 cm^-1 counted as 60): 406.8 J/(mol K)
Rotational constants (GHz): 4.139, 0.783, 0.723